## Tautomeric equilibria (calculated, gas phase, 298.15 K, ±0.6 kcal/mol)

| tautomer A | tautomer B | ΔH (A to B) (kcal/mol) | ΔG (A to B) (kcal/mol) |
| --- | --- | --- | --- |
| CS(=O)(=O)CNC(=O)C(C=O)CCl | CS(=O)(=O)CN=C(O)C(C=O)CCl | 12.9 | 13.1 |
| CS(=O)(=O)CNC(=O)C(C=O)CCl | CS(=O)(=O)CNC(O)=C(C=O)CCl | 4.5 | 4.9 |
| CS(=O)(=O)CNC(=O)C(C=O)CCl | CS(=O)(=O)CN=C(O)C(=CO)CCl | 10.7 | 11.6 |
| CS(=O)(=O)CNC(=O)C(C=O)CCl | CS(=O)(=O)CNC(=O)C(=CO)CCl | -3.7 | -3.0 |
| O=C(Cc1ccc(F)cc1)SCCl | OC(=Cc1ccc(F)cc1)SCCl | 14.0 | 14.0 |
| CN(C)C1CC(c2ccccc2)OC1=O | CN(C)C1=C(O)OC(c2ccccc2)C1 | 22.5 | 22.0 |
| O=[N+]([O-])c1cc(C(F)(F)F)[nH]n1 | O=[N+]([O-])c1cc(C(F)(F)F)n[nH]1 | -1.3 | -1.1 |
| O=[N+]([O-])c1cc(C(F)(F)F)[nH]n1 | O=[N+]([O-])C1C=C(C(F)(F)F)N=N1 | 30.7 | 30.3 |
| O=[N+]([O-])c1cc(C(F)(F)F)[nH]n1 | [O-][N+](O)=C1C=C(C(F)(F)F)N=N1 | 23.4 | 23.8 |